# Conformers (computed, gas phase, atoms numbered as in the SMILES, hydrogens last, machine-learned potential, ±0.1 kcal/mol)

## c1ccc2c(c1)O[C@@H](CNc1cnno1)N[C@H]1COCC[C@@H]21

conformer,shape,ΔE (kcal/mol)
1,O7-C8-C9-N10 -174°; C8-C9-N10-C11 77°; C9-N10-C11-C12 21°; N16 on C17 axial; C4 on C22 equatorial,0.00
2,O7-C8-C9-N10 -179°; C8-C9-N10-C11 176°; C9-N10-C11-C12 162°; N16 on C17 axial; C4 on C22 equatorial,0.27
3,O7-C8-C9-N10 -177°; C8-C9-N10-C11 77°; C9-N10-C11-C12 -159°; N16 on C17 axial; C4 on C22 equatorial,0.37
4,O7-C8-C9-N10 64°; C8-C9-N10-C11 106°; C9-N10-C11-C12 -11°; N16 on C17 axial; C4 on C22 equatorial,0.91
5,O7-C8-C9-N10 -57°; C8-C9-N10-C11 82°; C9-N10-C11-C12 -154°; N16 on C17 axial; C4 on C22 equatorial,1.55

## OCC/C=C/c1ccco1

conformer,shape,ΔE (kcal/mol)
1,H11-O1-C2-C3 52°; O1-C2-C3-C4 -63°; C2-C3-C4-C5 108°; C4-C5-C6-C7 -179°,0.00
2,H11-O1-C2-C3 -179°; O1-C2-C3-C4 -177°; C2-C3-C4-C5 -118°; C4-C5-C6-C7 179°,1.43
3,H11-O1-C2-C3 -49°; O1-C2-C3-C4 66°; C2-C3-C4-C5 14°; C4-C5-C6-C7 179°,1.50
4,H11-O1-C2-C3 175°; O1-C2-C3-C4 -64°; C2-C3-C4-C5 -122°; C4-C5-C6-C7 -180°,1.52
5,H11-O1-C2-C3 -65°; O1-C2-C3-C4 -175°; C2-C3-C4-C5 -116°; C4-C5-C6-C7 178°,1.55

## SC/N=C/Oc1ccccc1

conformer,shape,ΔE (kcal/mol)
1,H12-S1-C2-N3 60°; S1-C2-N3-C4 110°; N3-C4-O5-C6 3°; C4-O5-C6-C7 70°,0.00
2,H12-S1-C2-N3 -59°; S1-C2-N3-C4 -109°; N3-C4-O5-C6 -2°; C4-O5-C6-C7 98°,0.06
3,H12-S1-C2-N3 -57°; S1-C2-N3-C4 -105°; N3-C4-O5-C6 -162°; C4-O5-C6-C7 43°,1.50
4,H12-S1-C2-N3 174°; S1-C2-N3-C4 109°; N3-C4-O5-C6 3°; C4-O5-C6-C7 -123°,1.67